Effects of one substituent (computed, isolated molecules, 298.15 K, ±0.5 kcal/mol)

Bond dissociation enthalpy

substituent: molecule, product, bond dissociation enthalpy (kcal/mol)
- methylthio: CCC(NC(=O)c1ccccc1)SC, CCC([N]C(=O)c1ccccc1)SC + [H], 104.2
- amino: CCC(N)NC(=O)c1ccccc1, CCC(N)[N]C(=O)c1ccccc1 + [H], 104.6
- methyl: CCC(C)NC(=O)c1ccccc1, CCC(C)[N]C(=O)c1ccccc1 + [H], 105.6
- trifluoromethyl: CCC(NC(=O)c1ccccc1)C(F)(F)F, CCC([N]C(=O)c1ccccc1)C(F)(F)F + [H], 107.1
- cyano: CCC(C#N)NC(=O)c1ccccc1, CCC(C#N)[N]C(=O)c1ccccc1 + [H], 107.5
- acetyl: CCC(NC(=O)c1ccccc1)C(C)=O, CCC([N]C(=O)c1ccccc1)C(C)=O + [H], 108.1
- methoxycarbonyl: CCC(NC(=O)c1ccccc1)C(=O)OC, CCC([N]C(=O)c1ccccc1)C(=O)OC + [H], 108.8
- acetamido: CCC(NC(C)=O)NC(=O)c1ccccc1, CCC([N]C(=O)c1ccccc1)NC(C)=O + [H], 108.9

- acetoxy: CC(=O)OC(N)C(=O)OCN, CC(=O)OC(N)C([O])=O + [CH2]N, 88.5
- carbamoyl: NCOC(=O)C(N)C(N)=O, [CH2]N + NC(=O)C(N)C([O])=O, 88.9
- phenyl: NCOC(=O)C(N)c1ccccc1, [CH2]N + NC(C([O])=O)c1ccccc1, 89.0
- carboxy: NCOC(=O)C(N)C(=O)O, [CH2]N + NC(C([O])=O)C(=O)O, 89.7
- trifluoromethyl: NCOC(=O)C(N)C(F)(F)F, [CH2]N + NC(C([O])=O)C(F)(F)F, 89.9
- fluoro: NCOC(=O)C(N)F, [CH2]N + NC(F)C([O])=O, 90.3
- nitro: NCOC(=O)C(N)[N+](=O)[O-], [CH2]N + NC(C([O])=O)[N+](=O)[O-], 92.1
- methylsulfonyl: CS(=O)(=O)C(N)C(=O)OCN, CS(=O)(=O)C(N)C([O])=O + [CH2]N, 92.5

Proton affinity

substituent: molecule, product, proton affinity (kcal/mol)
- trifluoromethyl: FC(F)(F)c1cnccn1, FC(F)(F)c1c[nH+]ccn1, 200.8
- fluoro: Fc1cnccn1, Fc1c[nH+]ccn1, 202.8
- bromo: Brc1cnccn1, Brc1c[nH+]ccn1, 205.2
- acetyl: CC(=O)c1cnccn1, CC(=O)c1c[nH+]ccn1, 208.4
- vinyl: C=Cc1cnccn1, C=Cc1c[nH+]ccn1, 213.6
- hydroxymethyl: OCc1cnccn1, OCc1c[nH+]ccn1, 214.3
- cyclopropyl: c1cnc(C2CC2)cn1, c1c[nH+]cc(C2CC2)n1, 216.4
- aminomethyl: NCc1cnccn1, NCc1c[nH+]ccn1, 217.9